Electron affinities of radicals (calculated, gas phase, 298.15 K, ±1.9 kJ/mol):

radical          anion             electron affinity (kJ/mol)
COC[N]CC(C)=O    COC[N-]CC(C)=O    161.2
COCN[CH]C(C)=O   COCN[CH-]C(C)=O   124.0
[CH2]C(=O)CNCOC  [CH2-]C(=O)CNCOC  200.3
COC[N]CC(C)C     COC[N-]CC(C)C     125.5
COC[N]CC=O       COC[N-]CC=O       161.5
COCN[CH]C=O      COCN[CH-]C=O      128.8
COC[N]CN         COC[N-]CN         142.7
COCNC[NH]        COCNC[NH-]        103.4